# Reaction thermochemistry (calculated, isolated molecules, 298.15 K, ±3 kJ/mol)

reaction	type	heat of reaction (kJ/mol)	Gibbs energy of reaction (kJ/mol)
CC(C)CCCCC=[N+]=[N-] + chlorine, ClCl = CC(C)CCC(Cl)CC=[N+]=[N-] + hydrogen chloride, Cl	chlorination of a saturated carbon	-133.8	-130.5